Acidities (computed, gas phase, 298.15 K, from a machine-learned potential, ±1.9 kJ/mol):

**CC(C)(C)CC=CCS**

| ion formed | atom | deprotonation enthalpy (kJ/mol) |
| --- | --- | --- |
| CC(C)(C)CC=CC[S-] | S | 1469.3 |

**CC(C)(C)CNCCO**

| ion formed | atom | deprotonation enthalpy (kJ/mol) |
| --- | --- | --- |
| CC(C)(C)CNCC[O-] | O | 1554.6 |
| CC(C)(C)C[N-]CCO | N | 1573.9 |

**COOC(=O)CBr**

| ion formed | atom | deprotonation enthalpy (kJ/mol) |
| --- | --- | --- |
| COOC(=O)[CH-]Br | C | 1481.8 |

**CC(=O)OCO**

| ion formed | atom | deprotonation enthalpy (kJ/mol) |
| --- | --- | --- |
| [CH2-]C(=O)OCO | C | 1521.8 |